# Electron affinities of radicals (calculated, isolated molecules, 298.15 K, machine-learned potential, ±0.4 kcal/mol)

radical,anion,electron affinity (kcal/mol)
O=CCCC[CH]C(=O)O,O=CCCC[CH-]C(=O)O,46.0
[O]C(=O)CCCCC=O,O=CCCCCC(=O)[O-],82.6
O=C[CH]CCCCl,O=C[CH-]CCCCl,48.8
O=C[CH]CCS,O=C[CH-]CCS,47.0
O=CCCC[S],O=CCCC[S-],53.5
O=C[CH]CC[SiH3],O=C[CH-]CC[SiH3],45.2